Bonds broken and formed (computed, isolated molecules, 298.15 K, bond dissociation enthalpies in kJ/mol, ±1.9 kJ/mol)

CCC(C)(C)SC + C → CSC + CCC(C)C; broken S-C in CCC(C)(C)SC 295.8, C-H in C 438.0; formed S-C in CSC 304.5, C-H in CCC(C)C 405.5; ΔH 733.8 - 710.0 = 23.8 kJ/mol